Conformers (computed, isolated molecules, atoms numbered as in the SMILES, hydrogens last, machine-learned potential, ±0.4 kJ/mol)

**NC(=O)c1cc(N)cc([C@H](N)/C=N/O)c1C(F)(F)F**

conformer: shape | energy above the lowest (kJ/mol)
1: H20-N1-C2-O3 169°; N1-C2-C4-C5 -119°; C5-C6-N7-H23 -160°; C8-C9-C10-N11 36°; C9-C10-N11-H27 178° | 0.0
2: H20-N1-C2-O3 172°; N1-C2-C4-C5 -116°; C5-C6-N7-H23 22°; C8-C9-C10-N11 44°; C9-C10-N11-H27 -94° | 3.5
3: H20-N1-C2-O3 168°; N1-C2-C4-C5 -124°; C5-C6-N7-H23 -157°; C8-C9-C10-N11 124°; C9-C10-N11-H27 -66° | 6.2
4: H20-N1-C2-O3 -13°; N1-C2-C4-C5 117°; C5-C6-N7-H23 -22°; C8-C9-C10-N11 7°; C9-C10-N11-H27 -61° | 7.9
5: H20-N1-C2-O3 12°; N1-C2-C4-C5 -64°; C5-C6-N7-H23 159°; C8-C9-C10-N11 3°; C9-C10-N11-H27 -73° | 9.6

**NC(=O)c1cc(N)cc([C@H](N)/C=N\O)c1C(F)(F)F**

1: H20-N1-C2-O3 -13°; N1-C2-C4-C5 117°; C5-C6-N7-H23 -22°; C8-C9-C10-N11 84°; C9-C10-N11-H27 67° | 0.0
2: H20-N1-C2-O3 12°; N1-C2-C4-C5 -63°; C5-C6-N7-H23 -159°; C8-C9-C10-N11 2°; C9-C10-N11-H27 -76° | 3.8
3: H20-N1-C2-O3 13°; N1-C2-C4-C5 -119°; C5-C6-N7-H23 -158°; C8-C9-C10-N11 112°; C9-C10-N11-H27 76° | 4.2
4: H20-N1-C2-O3 170°; N1-C2-C4-C5 -117°; C5-C6-N7-H23 -160°; C8-C9-C10-N11 31°; C9-C10-N11-H27 166° | 4.4
5: H20-N1-C2-O3 -170°; N1-C2-C4-C5 114°; C5-C6-N7-H23 -159°; C8-C9-C10-N11 49°; C9-C10-N11-H27 177° | 4.5

**COC(=O)/C=C/c1ccc(OC)cc1**

1: C1-O2-C3-O4 0°; O2-C3-C5-C6 180°; C5-C6-C7-C8 -3°; C9-C10-O11-C12 -180° | 0.0
2: C1-O2-C3-O4 0°; O2-C3-C5-C6 180°; C5-C6-C7-C8 -3°; C9-C10-O11-C12 1° | 1.0
3: C1-O2-C3-O4 0°; O2-C3-C5-C6 1°; C5-C6-C7-C8 -177°; C9-C10-O11-C12 0° | 3.0
4: C1-O2-C3-O4 1°; O2-C3-C5-C6 1°; C5-C6-C7-C8 -179°; C9-C10-O11-C12 179° | 3.7

**CC(=O)NCCc1cccc(C(C)C)c1**

1: C1-C2-N4-C5 173°; C2-N4-C5-C6 -76°; N4-C5-C6-C7 -57°; C5-C6-C7-C8 -82°; C10-C11-C12-C13 -117° | 0.0
2: C1-C2-N4-C5 172°; C2-N4-C5-C6 -77°; N4-C5-C6-C7 -59°; C5-C6-C7-C8 99°; C10-C11-C12-C13 64° | 2.2
3: C1-C2-N4-C5 -174°; C2-N4-C5-C6 78°; N4-C5-C6-C7 56°; C5-C6-C7-C8 79°; C10-C11-C12-C13 27° | 2.3
4: C1-C2-N4-C5 177°; C2-N4-C5-C6 141°; N4-C5-C6-C7 59°; C5-C6-C7-C8 -102°; C10-C11-C12-C13 64° | 4.5
5: C1-C2-N4-C5 175°; C2-N4-C5-C6 153°; N4-C5-C6-C7 58°; C5-C6-C7-C8 -104°; C10-C11-C12-C13 -120° | 4.7

**CSc1cncc(C#N)c1**

1: C1-S2-C3-C4 -179° | 0.0
2: C1-S2-C3-C4 1° | 1.2

**Nc1c[nH]c(CO)n1**

1: H9-N1-C2-C3 163°; N4-C5-C6-O7 33°; C5-C6-O7-H15 69° | 0.0
2: H9-N1-C2-C3 -163°; N4-C5-C6-O7 30°; C5-C6-O7-H15 70° | 0.3
3: H9-N1-C2-C3 -163°; N4-C5-C6-O7 9°; C5-C6-O7-H15 -172° | 1.2